Conformers (computed, isolated molecules, atoms numbered as in the SMILES, hydrogens last, from a machine-learned potential, ±0.1 kcal/mol):

**CN[C@]1([N+](=O)[O-])CC[C@H](F)N1**

conformer: shape | relative energy (kcal/mol)
1: C1-N2-C3-N4 65°; N2-C3-N4-O5 38° | 0.00
2: C1-N2-C3-N4 176°; N2-C3-N4-O5 -55° | 0.72
3: C1-N2-C3-N4 80°; N2-C3-N4-O5 -79° | 1.72
4: C1-N2-C3-N4 -74°; N2-C3-N4-O5 105° | 2.37

**CN[C@]1([N+](=O)[O-])CC[C@@H](F)N1**

1: C1-N2-C3-N4 -63°; N2-C3-N4-O5 -66° | 0.00
2: C1-N2-C3-N4 50°; N2-C3-N4-O5 74° | 0.65
3: C1-N2-C3-N4 179°; N2-C3-N4-O5 -69° | 2.23
4: C1-N2-C3-N4 70°; N2-C3-N4-O5 84° | 3.02

**CN[C@]1([Si](C)(C)C)[C@H](OC(F)(F)F)[C@]1(O)C=O**

1: C1-N2-C3-Si4 -61°; N2-C3-Si4-C5 85°; C3-C8-O9-C10 92°; C8-O9-C10-F11 -58°; C8-C14-O15-H32 -144°; hydrogen bond O15-H···O17 2.03 Å | 0.00
2: C1-N2-C3-Si4 -59°; N2-C3-Si4-C5 -155°; C3-C8-O9-C10 -161°; C8-O9-C10-F11 62°; C8-C14-O15-H32 -144°; hydrogen bond O15-H···O17 2.03 Å | 1.00
3: C1-N2-C3-Si4 -76°; N2-C3-Si4-C5 -32°; C3-C8-O9-C10 -162°; C8-O9-C10-F11 -179°; C8-C14-O15-H32 -146°; hydrogen bond N2-H···O9 2.21 Å; hydrogen bond O15-H···O17 2.04 Å | 1.09
4: C1-N2-C3-Si4 -76°; N2-C3-Si4-C5 88°; C3-C8-O9-C10 101°; C8-O9-C10-F11 63°; C8-C14-O15-H32 -146°; hydrogen bond O15-H···O17 2.04 Å | 1.39

**CN[C@]1([Si](C)(C)C)[C@H](OC(F)(F)F)[C@@]1(O)C=O**

1: C1-N2-C3-Si4 -60°; N2-C3-Si4-C5 -30°; C3-C8-O9-C10 90°; C8-O9-C10-F11 61°; C8-C14-O15-H32 -53°; hydrogen bond O15-H···N2 1.99 Å | 0.00
2: C1-N2-C3-Si4 -58°; N2-C3-Si4-C5 -32°; C3-C8-O9-C10 -169°; C8-O9-C10-F11 175°; C8-C14-O15-H32 -54°; hydrogen bond O15-H···N2 1.97 Å | 0.90
3: C1-N2-C3-Si4 85°; N2-C3-Si4-C5 -148°; C3-C8-O9-C10 -166°; C8-O9-C10-F11 56°; C8-C14-O15-H32 -65°; hydrogen bond O15-H···N2 1.92 Å | 1.72
4: C1-N2-C3-Si4 86°; N2-C3-Si4-C5 -148°; C3-C8-O9-C10 115°; C8-O9-C10-F11 -55°; C8-C14-O15-H32 -66°; hydrogen bond O15-H···N2 1.92 Å | 2.59